## Calculated heats of reaction (gas phase, 298.15 K, machine-learned potential, ±2 kJ/mol)

reaction: type, ΔH (kJ/mol), Gibbs energy of reaction (kJ/mol), log10 K
CBC(C)(C)CCl + Cl (hydrogen chloride) = CBC(C)(C)C + ClCl (chlorine): reverse of the chlorination of a saturated carbon, 127, 124, -21.7
CC(C)(C)BCCl + Cl (hydrogen chloride) = CBC(C)(C)C + ClCl (chlorine): reverse of the chlorination of a saturated carbon, 106, 104, -18.2
CBC(C)C + CC (ethane) = CBC(C)(C)C + C (methane): reverse of the exchange of groups with methane, -17, -12, 2.0
CBC(C)=NC + O (water) = CBC(C)=O + CN (methylamine): reverse of the imine formation with methylamine, 15, 9, -1.5
CBC(C)(O)O = CBC(C)=O + O (water): reverse of the hydration of the carbonyl group, 23, -28, 4.9
CBC(=O)CCl + Cl (hydrogen chloride) = CBC(C)=O + ClCl (chlorine): reverse of the chlorination of a saturated carbon, 113, 110, -19.3
CBC(C)O = CBC(C)=O + [H][H] (hydrogen): reverse of the hydrogenation of the C=O bond, 70, 32, -5.6